## Proton affinities (calculated, isolated molecules, 298.15 K, machine-learned potential, ±2 kJ/mol)

### CCC1CC(N)CS1

ion formed: atom; proton affinity (kJ/mol)
CCC1CC([NH3+])CS1: N; 927.8
CCC1CC(N)C[SH+]1: S; 885.3

### CCC1CC(NC(=O)N2CCCCCNC2)CO1

CCC1CC(NC(=[OH+])N2CCCCCNC2)CO1: O; 995.5
CCC1CC(NC(=O)N2CCCCC[NH2+]C2)CO1: N; 990.7

### CCC1CC(O)CCS1

CCC1CC(O)CC[SH+]1: S; 875.5

### CCC1CC(S(N)(=O)=O)C([N+](=O)[O-])CN1CSc1cnno1

CCC1CC(S(N)(=O)=O)C([N+](=O)[O-])CN1CSc1c[nH+]no1: N; 860.1
CCC1CC(S(N)(=O)=O)C([N+](=O)[O-])CN1CSc1cn[nH+]o1: N; 844.7
CCC1CC(S(N)(=O)=[OH+])C([N+](=O)[O-])CN1CSc1cnno1: O; 826.3